Bond lengths and angles, calculated (gas phase, atoms numbered as in the SMILES, hydrogens last):

**CSc1c(Cl)c(S(C)(=O)=O)c2csnc2c1OCC(=O)C1CC1**

bond: length (Å)
C1-S2: 1.807
S2-C3: 1.764
C3:C4: 1.436
C4-Cl5: 1.724
C4:C6: 1.376
C6-S7: 1.780
S7-C8: 1.765
S7=O9: 1.428
S7=O10: 1.435
C6:C11: 1.433
C11:C12: 1.393
C12:S13: 1.675
S13:N14: 1.621
N14:C15: 1.340
C15:C16: 1.432
C16-O17: 1.344
O17-C18: 1.415
C18-C19: 1.514
C19=O20: 1.211
C19-C21: 1.479
C21-C22: 1.513
C22-C23: 1.485
C16:C3: 1.381
C23-C21: 1.515
C15:C11: 1.434
C1-H24: 1.087
C1-H25: 1.088
C1-H26: 1.087
C8-H27: 1.086
C8-H28: 1.088
C8-H29: 1.085
C12-H30: 1.074
C18-H31: 1.091
C18-H32: 1.088
C21-H33: 1.080
C22-H34: 1.078
C22-H35: 1.079
C23-H36: 1.079
C23-H37: 1.079

angle: value (degrees)
C1-S2-C3: 99.5
S2-C3-C4: 121.3
S2-C3-C16: 118.9
C4-C3-C16: 119.8
C3-C4-Cl5: 116.4
C3-C4-C6: 123.2
Cl5-C4-C6: 120.4
C4-C6-S7: 122.2
C4-C6-C11: 117.5
S7-C6-C11: 120.3
C6-S7-C8: 103.9
C6-S7-O9: 109.7
C6-S7-O10: 107.5
C8-S7-O9: 109.2

**CSc1c(Cl)c[nH]c1[C@@H](SC)[C@@H]1CC[C@H](N(C)C)CC[C@@H]1C(C)=O**

bond: length (Å)
C1-S2: 1.807
S2-C3: 1.745
C3:C4: 1.427
C4-Cl5: 1.712
C4:C6: 1.370
C6:N7: 1.371
N7:C8: 1.366
C8-C9: 1.492
C9-S10: 1.828
S10-C11: 1.799
C9-C12: 1.546
C12-C13: 1.533
C13-C14: 1.531
C14-C15: 1.526
C15-N16: 1.470
N16-C17: 1.455
N16-C18: 1.456
C15-C19: 1.539
C19-C20: 1.532
C20-C21: 1.543
C21-C22: 1.520
C22-C23: 1.509
C22=O24: 1.215
C8:C3: 1.386
C21-C12: 1.534
C1-H25: 1.087
C1-H26: 1.088
C1-H27: 1.087
C6-H28: 1.074
N7-H29: 1.005
C9-H30: 1.091
C11-H31: 1.089
C11-H32: 1.087
C11-H33: 1.089
C12-H34: 1.096
C13-H35: 1.092
C13-H36: 1.090
C14-H37: 1.088
C14-H38: 1.092
C15-H39: 1.106
C17-H40: 1.086
C17-H41: 1.102
C17-H42: 1.088
C18-H43: 1.086
C18-H44: 1.088
C18-H45: 1.103
C19-H46: 1.090
C19-H47: 1.094
C20-H48: 1.091
C20-H49: 1.091
C21-H50: 1.095
C23-H51: 1.090
C23-H52: 1.086
C23-H53: 1.091

angle: value (degrees)
C1-S2-C3: 100.5
S2-C3-C4: 127.0
S2-C3-C8: 126.5
C4-C3-C8: 106.3
C3-C4-Cl5: 125.5
C3-C4-C6: 108.7
Cl5-C4-C6: 125.8
C4-C6-N7: 106.6
C6-N7-C8: 110.9
N7-C8-C9: 120.3
N7-C8-C3: 107.5
C9-C8-C3: 132.2
C8-C9-S10: 110.7
C8-C9-C12: 115.8

**CSc1c(Cl)c[nH]c1[C@@H](SC)[C@H]1CC[C@@H](N(C)C)CC[C@H]1C(C)=O**

bond: length (Å)
C1-S2: 1.807
S2-C3: 1.746
C3:C4: 1.427
C4-Cl5: 1.711
C4:C6: 1.369
C6:N7: 1.371
N7:C8: 1.367
C8-C9: 1.491
C9-S10: 1.830
S10-C11: 1.799
C9-C12: 1.542
C12-C13: 1.535
C13-C14: 1.532
C14-C15: 1.536
C15-N16: 1.468
N16-C17: 1.451
N16-C18: 1.450
C15-C19: 1.533
C19-C20: 1.532
C20-C21: 1.542
C21-C22: 1.520
C22-C23: 1.507
C22=O24: 1.216
C8:C3: 1.385
C21-C12: 1.536
C1-H25: 1.087
C1-H26: 1.088
C1-H27: 1.088
C6-H28: 1.074
N7-H29: 1.004
C9-H30: 1.094
C11-H31: 1.089
C11-H32: 1.087
C11-H33: 1.089
C12-H34: 1.094
C13-H35: 1.092
C13-H36: 1.090
C14-H37: 1.092
C14-H38: 1.090
C15-H39: 1.095
C17-H40: 1.090
C17-H41: 1.100
C17-H42: 1.088
C18-H43: 1.100
C18-H44: 1.090
C18-H45: 1.090
C19-H46: 1.092
C19-H47: 1.090
C20-H48: 1.091
C20-H49: 1.094
C21-H50: 1.094
C23-H51: 1.091
C23-H52: 1.085
C23-H53: 1.090

angle: value (degrees)
C1-S2-C3: 100.0
S2-C3-C4: 126.4
S2-C3-C8: 127.3
C4-C3-C8: 106.3
C3-C4-Cl5: 125.5
C3-C4-C6: 108.8
Cl5-C4-C6: 125.7
C4-C6-N7: 106.5
C6-N7-C8: 111.0
N7-C8-C9: 120.1
N7-C8-C3: 107.4
C9-C8-C3: 132.5
C8-C9-S10: 110.8
C8-C9-C12: 113.1

**CSc1c(Cl)cc(OC(F)(F)F)c(N(C)C)c1NO**

bond: length (Å)
C1-S2: 1.809
S2-C3: 1.767
C3:C4: 1.400
C4-Cl5: 1.726
C4:C6: 1.382
C6:C7: 1.388
C7-O8: 1.398
O8-C9: 1.349
C9-F10: 1.333
C9-F11: 1.332
C9-F12: 1.320
C7:C13: 1.392
C13-N14: 1.419
N14-C15: 1.464
N14-C16: 1.457
C13:C17: 1.416
C17-N18: 1.405
N18-O19: 1.439
C17:C3: 1.404
C1-H20: 1.088
C1-H21: 1.086
C1-H22: 1.086
C6-H23: 1.078
C15-H24: 1.087
C15-H25: 1.093
C15-H26: 1.089
C16-H27: 1.087
C16-H28: 1.092
C16-H29: 1.090
N18-H30: 1.013
O19-H31: 0.974

angle: value (degrees)
C1-S2-C3: 99.9
S2-C3-C4: 121.8
S2-C3-C17: 119.7
C4-C3-C17: 118.5
C3-C4-Cl5: 120.9
C3-C4-C6: 121.2
Cl5-C4-C6: 117.9
C4-C6-C7: 118.9
C6-C7-O8: 117.9
C6-C7-C13: 122.9
O8-C7-C13: 119.2
C7-O8-C9: 116.6
O8-C9-F10: 112.3
O8-C9-F11: 112.8